Calculated positions (bohr) and forces (hartree/bohr, ±0.00018), a distorted molecule. Atoms in the order of the SMILES, hydrogens last

**C=C/C=C/C=C\c1ccc(C#N)cc1**

Energy above the relaxed shape: 0.0738 hartree

25
positions, forces
C 4.601 -6.601 5.576 -0.0059 0.0082 0.0066
C 3.560 -5.066 3.896 -0.0157 0.0394 0.0021
C 2.035 -2.829 4.477 -0.0086 0.0143 0.0137
C 1.089 -1.081 2.771 0.0055 -0.0354 0.0761
C -0.379 1.060 3.571 0.0395 -0.0318 0.0474
C -1.349 2.790 2.158 -0.0480 0.0137 -0.0849
C -1.813 2.546 -0.652 0.0302 0.0246 -0.0118
C -2.125 0.294 -2.055 -0.0144 -0.0120 0.1428
C -2.354 0.172 -4.474 -0.0077 0.0063 -0.1244
C -2.070 2.366 -5.975 -0.0074 0.0411 0.0078
C -2.298 2.353 -8.759 0.0249 -0.0141 0.3073
N -2.460 2.457 -10.764 -0.0222 0.0126 -0.2773
C -1.810 4.824 -4.698 -0.0028 -0.1126 0.0083
C -1.601 4.800 -2.086 0.0043 0.0146 0.0100
H 5.774 -8.095 4.977 0.0113 -0.0147 -0.0024
H 4.322 -6.258 7.556 -0.0018 -0.0037 0.0063
H 3.978 -5.088 1.967 0.0083 -0.0163 -0.0304
H 1.719 -2.567 6.523 -0.0024 0.0036 -0.0103
H 1.418 -1.551 0.949 0.0073 -0.0036 -0.0609
H -0.331 1.389 5.598 -0.0020 -0.0013 -0.0001
H -2.362 4.380 2.780 -0.0036 0.0192 0.0209
H -2.589 -1.346 -0.806 0.0098 0.0087 -0.0182
H -2.843 -1.537 -5.502 0.0042 -0.0011 0.0068
H -1.570 6.315 -5.842 0.0065 0.0582 -0.0323
H -1.107 6.632 -1.174 -0.0091 -0.0178 -0.0029